**Computed enthalpies of isomers (isolated molecules, 298.15 K, ±0.01 eV)**

C11H9F3O

isomer	ΔH relative to the lowest isomer listed (eV)
FC(F)(F)[C@@H]1C=C[C@@H](c2ccco2)C=C1	0.000
FC(F)(F)[C@@H]1C=C[C@H](c2ccco2)C=C1	0.007

C8H13NO2

isomer	ΔH relative to the lowest isomer listed (eV)
CC[C@H]1NC(=O)[C@@H]1CC(C)=O	0.000
CC[C@H]1NC(=O)[C@H]1CC(C)=O	0.048